**Computed bond strengths (gas phase, 298.15 K, from a machine-learned potential, ±0.5 kcal/mol)**

Oc1ccc(Cl)cn1

bond: radicals formed; bond dissociation enthalpy (kcal/mol)
O-H: [O]c1ccc(Cl)cn1 + [H]; 95.5
C-Cl: Oc1cc[c]cn1 + [Cl]; 97.3
C-H: Oc1ccc(Cl)[c]n1 + [H]; 109.9
C-H: Oc1c[c]c(Cl)cn1 + [H]; 114.3
C-H: Oc1[c]cc(Cl)cn1 + [H]; 114.9
C-O: [OH] + Clc1cc[c]nc1; 115.2

Oc1ccc(Cl)nc1

O-H: [O]c1ccc(Cl)nc1 + [H]; 87.7
C-Cl: Oc1cc[c]nc1 + [Cl]; 93.4
C-H: Oc1[c]nc(Cl)cc1 + [H]; 107.4
C-O: [OH] + Clc1cc[c]cn1; 111.7
C-H: Oc1[c]cc(Cl)nc1 + [H]; 113.7
C-H: Oc1c[c]c(Cl)nc1 + [H]; 114.3

Oc1ccc(O)nc1

O-H: [O]c1ccc(O)nc1 + [H]; 84.2
O-H: [O]c1ccc(O)cn1 + [H]; 91.7
C-H: Oc1[c]nc(O)cc1 + [H]; 107.9
C-O: [OH] + Oc1cc[c]cn1; 110.8
C-H: Oc1[c]cc(O)nc1 + [H]; 113.5
C-O: Oc1cc[c]nc1 + [OH]; 114.2
C-H: Oc1c[c]c(O)nc1 + [H]; 114.6

Oc1ccc(S)nc1

S-H: Oc1ccc([S])nc1 + [H]; 83.6
O-H: [O]c1ccc(S)nc1 + [H]; 84.6
C-S: Oc1cc[c]nc1 + [SH]; 85.1
C-H: Oc1[c]nc(S)cc1 + [H]; 107.0
C-O: [OH] + Sc1cc[c]cn1; 111.2
C-H: Oc1[c]cc(S)nc1 + [H]; 113.3
C-H: Oc1c[c]c(S)nc1 + [H]; 113.4